Bond dissociation enthalpy by substituent (computed, gas phase, 298.15 K, machine-learned potential, ±0.4 kcal/mol)

substituent	molecule	product	bond dissociation enthalpy (kcal/mol)
chloro	CNC(=O)NCCl	CNC(=O)N[CH]Cl + [H]	95.9
ethynyl	C#CCNC(=O)NC	C#C[CH]NC(=O)NC + [H]	82.0
bromo	CNC(=O)NCBr	CNC(=O)N[CH]Br + [H]	96.7
cyano	CNC(=O)NCC#N	CNC(=O)N[CH]C#N + [H]	84.4
carbamoyl	CNC(=O)NCC(N)=O	CNC(=O)N[CH]C(N)=O + [H]	84.3